## Isomers, calculated (isolated molecules, 298.15 K)

### C6H13N3OS (±0.02 eV)

isomer: relative enthalpy (eV)
CC(C)(C)NC(=S)NC(N)=O: 0.000
CC(=O)N[C@]1(N)NCCCS1: 0.941
CSN1CCN(C(N)=O)CC1: 1.384
CC(=O)NN1CCN(S)CC1: 2.626
NN[C@]1(/C=N/O)CC[C@@H](S)C1: 4.005

### C16H15N3O2 (±0.013 eV)

CO[C@H]1Cc2nc(/C=C(\C(C)=O)c3ccccc3)nnc21: 0.000
CO[C@H]1Cc2nc(/C=C(/C(C)=O)c3ccccc3)nnc21: 0.080

### C3H5BrClNO (±0.014 eV)

NC(=O)[C@H](Br)CCl: 0.000
O/N=C(/CCl)CBr: 2.142

### C6H10N4O2 (±0.02 eV)

CC(=O)NCNC(=O)NCC#N: 0.000
CC(=O)NC[C@](N)(C#N)C(N)=O: 0.012
CC(=O)N[C@H](N)C(=O)NCC#N: 0.151
CC(=O)NCNC(=O)[C@H](N)C#N: 0.295
C[C@H](CCC(N)=O)C(=O)N=[N+]=[N-]: 1.470
[N-]=[N+]=NC(=O)CCCCC(N)=O: 1.523

### C11H18FN3O4S (±0.013 eV)

C#C[C@]1(S(N)(=O)=O)C[C@H](F)[C@H](NN)[C@@](OC)(C(C)=O)C1: 0.000
C#C[C@]1(S(N)(=O)=O)C[C@H](F)[C@@H](NN)[C@](OC)(C(C)=O)C1: 0.067
C#C[C@]1(S(N)(=O)=O)C[C@H](F)[C@H](NN)[C@](OC)(C(C)=O)C1: 0.127
C#C[C@]1(S(N)(=O)=O)C[C@H](F)[C@@H](NN)[C@@](OC)(C(C)=O)C1: 0.133

### C15H25F3N2OS (±0.04 eV)

CC[C@]12NCC[C@]1(OC(F)(F)F)C[C@H](S[C@@H]1CC[C@H]1C)CN2: 0.000
CCO[C@H]1CCS[C@H]2[C@H]3[C@H](CC[C@H]3C)[C@@H](NN)[C@@]21C(F)(F)F: 0.284
ON[C@H]1NCCC[C@H]2[C@H]3CC[C@H](C(F)(F)F)C[C@H]3CC[C@@H]2S1: 0.289
COCN([C@H]1CCCCCS1)[C@@H]1C[C@H]2C[C@H](C(F)(F)F)[C@H]2N1: 0.603

### C11H12OS (±0.01 eV)

Cc1ccc(C2=C[C@H]2[S@](C)=O)cc1: 0.000
Cc1ccc(C2=C[C@H]2[S@@](C)=O)cc1: 0.062

### C7H13NOSi (±0.02 eV)

CC(=O)N[C@H]1CCC=C1[SiH3]: 0.000
C[Si](C)(C)[C@H]1C=C1C(N)=O: 0.788
CC(=O)N[C@H]1C[C@H]1/C=C/[SiH3]: 1.076